Geometry and vibrations, calculated (isolated molecules, Å, at the energy minimum):

CC(=O)NCC(=O)C[C@H]1CO1, C7H11NO3:

Frequencies (harmonic, cm-1): 24, 45, 55, 69, 84, 124, 169, 205, 277, 307, 367, 414, 460, 475, 538, 629, 640, 687, 780, 845, 861, 909, 960, 999, 1002, 1012, 1062, 1080, 1095, 1143, 1170, 1178, 1194, 1236, 1252, 1271, 1300, 1346, 1390, 1411, 1445, 1481, 1482, 1485, 1498, 1536, 1551, 1740, 1773, 3029, 3056, 3059, 3061, 3113, 3125, 3141, 3145, 3149, 3226, 3631
Zero-point energy: 112.6 kcal/mol
Entropy at 298.15 K (vibrations below 60 cm^-1 counted as 60): 462.4 J/(mol K)
Rotational constants (GHz): 2.486, 0.499, 0.486

22
CC(=O)NCC(=O)C[C@H]1CO1
O -0.83 -0.91 1.29
H -0.91 1.29 0.99
C 0.75 0.40 0.09
H 0.83 0.31 -1.00
H 1.94 -1.91 -0.03
C 0.92 -2.15 0.25
O 1.36 3.04 -0.35
N -0.07 1.51 0.47
H 0.82 -3.66 -1.35
C -1.20 -2.87 -1.09
H -1.65 -3.69 -1.65
C 0.31 2.78 0.23
C 0.24 -2.85 -0.91
H -1.83 -2.37 -0.37
H 0.93 -2.81 1.11
H 1.77 0.52 0.46
C -0.63 3.86 0.70
C 0.18 -0.89 0.62
H -1.50 3.46 1.23
O -0.38 -2.00 -1.88
H -0.96 4.43 -0.16
H -0.09 4.53 1.36

CC(=O)NCC(=O)CF, C5H8FNO2:

Frequencies (harmonic, cm-1): 30, 39, 62, 84, 105, 193, 210, 277, 420, 441, 482, 508, 587, 637, 642, 830, 843, 993, 1012, 1062, 1072, 1100, 1160, 1211, 1235, 1274, 1276, 1384, 1396, 1414, 1476, 1482, 1484, 1496, 1551, 1745, 1783, 3041, 3060, 3067, 3072, 3130, 3148, 3148, 3631
Zero-point energy: 83.3 kcal/mol
Entropy at 298.15 K (vibrations below 60 cm^-1 counted as 60): 426.1 J/(mol K)
Rotational constants (GHz): 3.431, 0.778, 0.642

17
CC(=O)NCC(=O)CF
H 2.63 2.52 0.77
H -1.05 -3.60 -0.52
N -0.31 -0.55 -0.35
F 0.95 2.69 1.88
C 1.05 1.40 -0.13
H 0.13 -0.56 -1.25
C -1.38 -2.65 -0.94
O 1.49 1.19 -1.24
H 0.43 0.15 1.48
H -2.45 -2.71 -1.11
H 1.33 3.51 0.07
C -1.12 -1.56 0.07
C 0.03 0.52 0.53
O -1.60 -1.58 1.19
H -0.87 -2.49 -1.89
C 1.55 2.60 0.64
H -0.84 1.13 0.80

CC(=O)NCC(=O)COc1ccccc1, C11H13NO3:

Frequencies (harmonic, cm-1): 19, 33, 42, 47, 62, 84, 105, 177, 190, 262, 274, 280, 372, 418, 421, 451, 481, 516, 540, 573, 609, 624, 641, 655, 704, 765, 791, 827, 835, 869, 904, 981, 993, 1000, 1012, 1014, 1045, 1062, 1070, 1103, 1112, 1158, 1172, 1199, 1202, 1241, 1256, 1278, 1294, 1335, 1361, 1378, 1392, 1412, 1477, 1482, 1484, 1494, 1496, 1534, 1550, 1639, 1652, 1742, 1777, 3037, 3057, 3059, 3065, 3112, 3145, 3149, 3188, 3194, 3206, 3211, 3217, 3632
Zero-point energy: 141.9 kcal/mol
Entropy at 298.15 K (vibrations below 60 cm^-1 counted as 60): 517.2 J/(mol K)
Rotational constants (GHz): 0.922, 0.322, 0.284

28
CC(=O)NCC(=O)COc1ccccc1
C -1.99 0.56 -2.52
H -2.71 -0.20 -2.78
H 0.63 3.23 -1.57
C 0.17 -0.87 3.26
C -0.11 2.49 -1.85
H -1.66 3.91 -2.23
H -0.22 -2.92 3.86
C 1.91 -0.47 -1.40
H 1.81 0.17 1.31
C -0.70 0.17 -2.15
O 0.18 0.32 3.51
H -0.46 -0.88 -2.13
C -1.39 2.86 -2.21
H 0.55 -2.33 1.83
N 0.55 -1.34 2.04
H 1.68 -1.00 -2.32
C 1.34 -1.24 -0.22
H 3.00 -0.47 -1.28
O 1.25 -2.45 -0.26
C 0.23 1.14 -1.82
H -1.24 -1.68 4.62
H -3.34 2.19 -2.84
C 0.96 -0.45 1.00
C -2.34 1.90 -2.56
H 0.44 -1.86 5.12
H 0.17 0.26 0.74
O 1.52 0.88 -1.43
C -0.24 -1.92 4.27

CC(=O)NCC(=O)CS, C5H9NO2S:

Frequencies (harmonic, cm-1): 26, 43, 56, 67, 125, 159, 212, 254, 280, 335, 460, 476, 524, 611, 629, 640, 724, 798, 853, 968, 989, 1012, 1036, 1062, 1123, 1188, 1226, 1242, 1266, 1287, 1390, 1412, 1469, 1481, 1486, 1498, 1549, 1742, 1773, 2705, 3026, 3060, 3064, 3082, 3143, 3152, 3154, 3628
Zero-point energy: 87.9 kcal/mol
Entropy at 298.15 K (vibrations below 60 cm^-1 counted as 60): 441.7 J/(mol K)
Rotational constants (GHz): 3.172, 0.559, 0.517

18
CC(=O)NCC(=O)CS
H 0.90 3.38 1.83
H -0.17 0.27 1.40
C 1.25 2.37 1.98
C -0.64 -1.39 -0.34
N 0.33 0.60 0.59
H -0.15 -2.25 -2.26
H 1.23 -0.54 -0.90
H -0.17 0.37 -1.43
H 2.29 2.42 2.31
S -2.40 -1.59 -2.39
C -0.95 -2.26 -1.53
H -3.25 -1.74 -1.36
C 0.24 -0.19 -0.59
C 1.20 1.64 0.67
H 0.65 1.89 2.76
H -1.14 -3.28 -1.20
O -1.09 -1.64 0.76
O 1.89 1.96 -0.29

CC(=O)NCC(=O)Cc1ccc([N+](=O)[O-])cc1, C11H12N2O4:

Frequencies (harmonic, cm-1): 12, 21, 40, 41, 53, 56, 76, 114, 132, 191, 211, 265, 280, 323, 356, 364, 418, 460, 463, 483, 525, 529, 626, 629, 640, 643, 653, 709, 765, 804, 840, 853, 872, 875, 937, 985, 1000, 1001, 1005, 1012, 1036, 1062, 1096, 1126, 1134, 1189, 1199, 1219, 1232, 1243, 1272, 1308, 1337, 1346, 1386, 1389, 1412, 1449, 1479, 1482, 1486, 1498, 1534, 1548, 1588, 1648, 1656, 1742, 1776, 3022, 3048, 3060, 3066, 3128, 3140, 3157, 3187, 3195, 3236, 3236, 3631
Zero-point energy: 140.4 kcal/mol
Entropy at 298.15 K (vibrations below 60 cm^-1 counted as 60): 555.9 J/(mol K)
Rotational constants (GHz): 0.854, 0.186, 0.175

29
CC(=O)NCC(=O)Cc1ccc([N+](=O)[O-])cc1
H -1.85 -1.93 1.05
H 0.63 -2.44 0.82
H 1.73 -0.52 -2.20
C -0.64 -1.52 -0.65
O -0.92 -1.48 -1.83
H 1.11 -2.70 -0.87
N 4.15 2.62 0.13
H 1.72 -0.76 2.07
O 4.52 2.98 1.23
N -2.80 -0.54 -0.19
C 1.64 -0.77 -0.07
C 3.27 1.44 0.06
C 2.04 -0.27 1.16
H -4.99 1.58 -0.03
C -4.99 0.50 -0.17
C 0.72 -1.97 -0.16
C -3.81 -0.07 0.58
O -3.75 -0.10 1.79
H 3.22 1.48 -2.08
H 3.20 1.24 2.18
H -2.84 -0.55 -1.20
C 2.87 0.84 1.24
H -1.13 -0.34 1.06
C 2.88 0.98 -1.19
H -5.90 0.11 0.28
C -1.62 -1.08 0.41
O 4.46 3.15 -0.93
H -4.97 0.27 -1.23
C 2.06 -0.14 -1.24

CC(=O)NCC(=O)Cc1ccco1, C9H11NO3:

Frequencies (harmonic, cm-1): 22, 36, 48, 50, 59, 88, 125, 191, 244, 280, 316, 378, 448, 454, 492, 589, 609, 630, 645, 675, 748, 758, 819, 834, 844, 882, 900, 950, 992, 1002, 1012, 1034, 1062, 1103, 1138, 1174, 1187, 1209, 1243, 1251, 1270, 1291, 1327, 1386, 1411, 1425, 1450, 1479, 1482, 1496, 1548, 1551, 1647, 1740, 1776, 3033, 3057, 3059, 3060, 3116, 3143, 3151, 3258, 3270, 3295, 3628
Zero-point energy: 119.9 kcal/mol
Entropy at 298.15 K (vibrations below 60 cm^-1 counted as 60): 488.9 J/(mol K)
Rotational constants (GHz): 1.368, 0.420, 0.354

24
CC(=O)NCC(=O)Cc1ccco1
H 0.04 0.58 0.34
H 2.36 2.59 -3.04
O 0.33 -2.41 0.96
C -0.56 -0.33 0.23
O 2.62 0.40 -0.62
C -2.38 0.44 1.63
C 0.36 -1.52 0.14
H -1.33 -1.32 1.90
H -4.28 0.28 2.57
C 2.91 1.61 -1.18
H -1.10 -0.21 -0.71
H 2.11 -2.25 -0.80
H 0.74 -2.02 -1.88
N -1.46 -0.50 1.33
H 3.57 2.24 -0.61
C 1.79 -0.25 -1.50
C 1.56 0.53 -2.59
H 0.95 0.27 -3.43
H -3.07 -0.82 3.27
C -3.23 0.17 2.85
C 1.30 -1.57 -1.06
O -2.51 1.45 0.96
H -3.01 0.92 3.60
C 2.30 1.74 -2.38